Distorted molecules, calculated positions (Å), relaxed positions (Å), forces (kcal/mol/Å, ±0.2) and work on the way back, half of force times distance (kcal/mol). Atoms in the order of the SMILES, hydrogens last

**O=CC/C=C/B(O)O**

Positions:
O1 -2.514 0.060 -2.783
C2 -1.416 -0.045 -2.383
C3 -0.976 -1.052 -1.236
C4 -0.512 -0.295 -0.103
C5 0.796 -0.270 0.321
B6 1.218 0.494 1.589
O7 2.559 0.517 1.862
O8 0.160 1.239 2.221
H9 -0.540 0.575 -2.767
H10 -1.870 -1.710 -1.090
H11 -0.211 -1.629 -1.641
H12 -1.309 0.244 0.451
H13 1.525 -0.872 -0.263
H14 2.778 1.088 2.670
H15 0.621 1.690 3.132

Relaxed positions:
O1 -2.527 0.124 -2.767
C2 -1.404 -0.048 -2.362
C3 -1.025 -1.052 -1.299
C4 -0.540 -0.328 -0.078
C5 0.738 -0.267 0.318
B6 1.186 0.531 1.574
O7 2.519 0.531 1.878
O8 0.234 1.187 2.303
H9 -0.566 0.561 -2.747
H10 -1.899 -1.663 -1.083
H11 -0.224 -1.681 -1.693
H12 -1.294 0.206 0.492
H13 1.484 -0.805 -0.259
H14 2.763 1.031 2.658
H15 0.558 1.668 3.065

Forces:
O1 -46.2 7.4 -19.4
C2 71.0 -16.2 33.9
C3 -63.1 11.5 -47.2
C4 25.2 13.7 51.8
C5 -33.2 -15.9 -22.0
B6 -29.3 30.1 -5.8
O7 -1.3 33.3 55.9
O8 95.1 17.4 82.2
H9 -17.0 -7.9 4.3
H10 16.2 15.2 6.8
H11 33.4 -25.0 -17.0
H12 19.2 -4.4 -4.9
H13 -11.3 11.0 10.5
H14 -8.1 -30.3 -42.0
H15 -50.5 -40.0 -86.9

Work:
O1 0.4
C2 0.8
C3 3.0
C4 0.1
C5 1.0
B6 1.1
O7 0.7
O8 6.4
H9 0.3
H10 0.1
H11 0.9
H12 0.1
H13 0.6
H14 1.2
H15 4.9

Sum of the work: 21.7 kcal/mol. Energy above the relaxed shape: 23.2 kcal/mol

**N=C(CO)CCCO**

Positions:
N1 -0.846 -1.241 -0.360
C2 -0.014 -0.222 -0.737
C3 -0.051 0.041 -2.326
O4 -0.846 -0.644 -3.136
C5 0.542 0.775 0.029
C6 1.042 0.097 1.485
C7 -0.147 -0.010 2.380
O8 -0.925 -1.059 2.431
H9 -1.303 -1.667 -1.253
H10 1.016 0.119 -2.559
H11 -0.538 1.245 -2.396
H12 -0.800 -0.397 -3.935
H13 1.423 1.013 -0.439
H14 0.083 1.692 0.198
H15 1.435 -0.765 1.438
H16 1.564 0.997 1.874
H17 -0.896 0.919 2.414
H18 0.125 0.122 3.484
H19 -1.067 -1.351 1.553

Relaxed positions:
N1 -0.784 -1.189 -0.422
C2 -0.139 -0.175 -0.833
C3 -0.073 0.219 -2.287
O4 -0.907 -0.636 -3.036
C5 0.610 0.740 0.094
C6 0.951 0.210 1.487
C7 -0.217 0.071 2.461
O8 -0.913 -1.147 2.363
H9 -1.233 -1.659 -1.207
H10 0.970 0.151 -2.612
H11 -0.382 1.265 -2.379
H12 -0.821 -0.418 -3.965
H13 1.533 1.038 -0.413
H14 0.022 1.659 0.189
H15 1.459 -0.753 1.411
H16 1.664 0.915 1.922
H17 -0.896 0.927 2.332
H18 0.167 0.119 3.480
H19 -1.011 -1.339 1.414

Forces:
N1 42.5 49.8 -42.1
C2 -175.4 -129.7 -117.1
C3 17.3 142.8 66.5
O4 -39.6 -129.2 198.0
C5 72.2 -48.5 105.7
C6 -114.1 211.7 -23.7
C7 -19.6 124.2 102.9
O8 -33.2 -85.4 13.2
H9 30.2 20.2 42.7
H10 -2.1 -3.0 -16.9
H11 42.5 -61.5 13.0
H12 15.8 67.9 -210.2
H13 56.2 20.2 -28.0
H14 -36.6 26.3 8.1
H15 86.6 -136.5 -18.8
H16 13.9 -29.7 2.1
H17 39.7 -17.8 -26.6
H18 17.5 -4.4 -28.0
H19 -13.9 -17.2 -40.7

Work:
N1 3.9
C2 13.5
C3 13.8
O4 10.6
C5 6.7
C6 17.1
C7 9.9
O8 3.1
H9 2.1
H10 0.4
H11 2.8
H12 2.3
H13 3.0
H14 0.6
H15 0.5
H16 2.0
H17 1.0
H18 0.4
H19 2.3

Sum of the work: 96.2 kcal/mol. Energy above the relaxed shape: 97.0 kcal/mol

**O=C1N[C@@H](F)[C@H]1c1ccncc1**

Positions:
O1 -1.044 1.923 2.288
C2 -1.368 0.844 1.578
N3 -2.519 0.402 1.183
C4 -1.905 -0.791 0.496
F5 -1.906 -0.901 -0.728
C6 -0.520 -0.317 1.038
C7 0.603 -0.079 0.082
C8 0.959 -1.260 -0.992
C9 1.942 -0.786 -1.810
N10 2.426 0.425 -1.961
C11 2.016 1.324 -1.074
C12 1.193 1.111 -0.045
H13 -3.417 0.620 1.215
H14 -2.318 -1.855 0.918
H15 -0.198 -1.185 1.846
H16 0.417 -2.212 -0.855
H17 2.245 -1.600 -2.569
H18 2.564 2.324 -1.128
H19 0.898 1.888 0.516

Relaxed positions:
O1 -1.006 1.799 2.269
C2 -1.295 0.832 1.626
N3 -2.497 0.336 1.173
C4 -1.948 -0.814 0.525
F5 -2.098 -0.781 -0.838
C6 -0.544 -0.371 1.022
C7 0.515 -0.112 -0.006
C8 0.914 -1.117 -0.882
C9 1.908 -0.844 -1.809
N10 2.521 0.339 -1.917
C11 2.132 1.293 -1.070
C12 1.145 1.123 -0.105
H13 -3.447 0.640 1.310
H14 -2.328 -1.775 0.862
H15 -0.171 -1.025 1.810
H16 0.453 -2.096 -0.858
H17 2.230 -1.610 -2.503
H18 2.635 2.247 -1.166
H19 0.879 1.934 0.556

Forces:
O1 -37.8 -117.0 -81.0
C2 109.5 153.6 125.6
N3 69.5 -95.7 -70.0
C4 -7.3 -59.6 163.3
F5 -24.8 7.9 -159.1
C6 0.7 -54.7 52.9
C7 -32.1 -117.8 -57.3
C8 -28.6 108.7 113.1
C9 -13.8 -107.6 -63.7
N10 8.8 28.8 13.5
C11 92.8 48.9 -53.8
C12 -16.9 -36.3 -6.3
H13 -103.2 40.0 13.0
H14 19.2 60.1 -9.4
H15 -14.9 60.3 -34.4
H16 20.5 13.0 -13.6
H17 2.4 37.3 19.6
H18 -24.6 -29.6 -5.3
H19 -19.4 59.6 52.8

Work:
O1 7.3
C2 6.1
N3 4.3
C4 3.2
F5 11.6
C6 1.0
C7 5.9
C8 14.6
C9 3.3
N10 -0.5
C11 4.5
C12 0.4
H13 2.6
H14 2.6
H15 5.2
H16 1.1
H17 0.4
H18 0.4
H19 2.6

Sum of the work: 76.7 kcal/mol. Energy above the relaxed shape: 82.8 kcal/mol

**O=C(O)[C@@H](Br)Cc1cccs1**

Positions:
O1 -0.226 1.572 1.754
C2 -0.075 1.990 0.614
O3 -0.938 2.848 0.048
C4 1.020 1.608 -0.212
Br5 2.531 2.704 0.116
C6 1.394 0.088 0.162
C7 0.273 -0.827 -0.152
C8 -0.664 -1.390 0.599
C9 -1.347 -2.304 0.015
C10 -1.176 -2.429 -1.470
S11 0.237 -1.622 -1.736
H12 -1.495 3.225 0.506
H13 0.704 1.473 -1.165
H14 2.472 -0.077 -0.249
H15 1.732 0.041 1.264
H16 -0.640 -1.028 1.693
H17 -2.535 -2.702 0.267
H18 -1.571 -3.104 -2.056

Relaxed positions:
O1 -0.275 1.648 1.816
C2 -0.095 1.982 0.677
O3 -0.881 2.846 0.018
C4 1.042 1.493 -0.194
Br5 2.505 2.757 0.074
C6 1.481 0.085 0.176
C7 0.413 -0.905 -0.175
C8 -0.601 -1.374 0.615
C9 -1.470 -2.265 -0.072
C10 -1.106 -2.451 -1.374
S11 0.296 -1.552 -1.767
H12 -1.557 3.137 0.642
H13 0.774 1.581 -1.241
H14 2.409 -0.138 -0.350
H15 1.680 0.050 1.245
H16 -0.715 -1.079 1.647
H17 -2.324 -2.746 0.380
H18 -1.577 -3.071 -2.117

Forces:
O1 -0.1 15.2 -27.4
C2 -62.8 18.0 90.5
O3 215.1 -129.4 -197.9
C4 49.6 -81.0 39.8
Br5 4.6 11.1 -6.7
C6 68.7 34.8 39.9
C7 70.4 -8.5 -78.6
C8 56.9 99.2 150.0
C9 -222.9 -135.8 -134.3
C10 55.7 64.8 172.5
S11 28.7 44.7 -12.0
H12 -198.3 122.4 183.4
H13 -9.1 17.7 -76.5
H14 -51.7 -5.5 -8.0
H15 -29.5 4.2 -30.6
H16 -16.2 -21.0 -40.3
H17 87.9 21.6 3.7
H18 -47.1 -72.5 -67.5

Work:
O1 -0.3
C2 3.4
O3 9.2
C4 5.6
Br5 0.4
C6 3.2
C7 6.2
C8 3.8
C9 16.9
C10 9.5
S11 2.6
H12 13.2
H13 3.5
H14 2.2
H15 1.1
H16 2.1
H17 9.0
H18 1.0

Sum of the work: 92.6 kcal/mol. Energy above the relaxed shape: 92.7 kcal/mol